Computed bond strengths (isolated molecules, 298.15 K, some bonds left out, from a machine-learned potential, ±0.02 eV)

**CC#CC(O)=CC(C)=O**

bond	radicals formed	bond dissociation enthalpy (eV)
C-C	methyl radical, [CH3] + [C]#CC(O)=CC(C)=O	5.469
C-H	CC#CC(O)=[C]C(C)=O + hydrogen atom, [H]	5.059
C-C	[CH]=C(O)C#CC + acetyl radical, C[C]=O	4.723
C-O	CC#C[C]=CC(C)=O + hydroxyl radical, [OH]	4.645
C-H	[CH2]C(=O)C=C(O)C#CC + hydrogen atom, [H]	4.158
O-H	CC#CC([O])=CC(C)=O + hydrogen atom, [H]	4.130
C-C	CC#CC(O)=C[C]=O + methyl radical, [CH3]	3.868
C-H	[CH2]C#CC(O)=CC(C)=O + hydrogen atom, [H]	3.850

**CN(C)CC=CCN**

bond	radicals formed	bond dissociation enthalpy (eV)
C-H	CN(C)C[C]=CCN + hydrogen atom, [H]	4.744
C-H	CN(C)CC=[C]CN + hydrogen atom, [H]	4.737
N-H	CN(C)CC=CC[NH] + hydrogen atom, [H]	4.362
C-C	[CH]=CCN(C)C + [CH2]N	4.069
C-C	[CH2]N(C)C + [CH]=CCN	4.037
C-H	[CH2]N(C)CC=CCN + hydrogen atom, [H]	4.029
C-H	CN(C)[CH]C=CCN + hydrogen atom, [H]	3.454
C-N	methyl radical, [CH3] + C[N]CC=CCN	3.436
C-H	CN(C)CC=C[CH]N + hydrogen atom, [H]	3.361
C-N	[CH2]C=CCN(C)C + amino radical, [NH2]	3.075
C-N	C[N]C + [CH2]C=CCN	2.827

**N#CNC1CC1CCO**

bond	radicals formed	bond dissociation enthalpy (eV)
C-N	[C]#N + [NH]C1CC1CCO	4.771
C-H	N#CNC1[CH]C1CCO + hydrogen atom, [H]	4.754
C-H	N#CNC1C[C]1CCO + hydrogen atom, [H]	4.599
O-H	N#CNC1CC1CC[O] + hydrogen atom, [H]	4.585
C-C	N#CNC1[CH]C1 + [CH2]CO	4.444
C-H	N#CN[C]1CC1CCO + hydrogen atom, [H]	4.402
C-H	N#CNC1CC1[CH]CO + hydrogen atom, [H]	4.255
C-O	[CH2]CC1CC1NC#N + hydroxyl radical, [OH]	4.203
C-H	N#CNC1CC1C[CH]O + hydrogen atom, [H]	4.155
C-N	N#C[NH] + OCCC1[CH]C1	3.890
N-H	N#C[N]C1CC1CCO + hydrogen atom, [H]	3.886
C-C	[CH2]C1CC1NC#N + [CH2]O	3.765